## Geometry and vibrations, computed (gas phase, Å, at the energy minimum)

### COC(C[N+](=O)[O-])(OC)[N+](=O)[O-], C4H8N2O6

20
COC(C[N+](=O)[O-])(OC)[N+](=O)[O-] C4H8N2O6
C 1.515 1.872 0.570
O 0.987 1.067 -0.498
C -0.054 0.249 -0.206
C -0.216 -0.733 -1.367
N 0.942 -1.673 -1.357
O 0.853 -2.648 -0.622
O 1.889 -1.408 -2.074
O 0.078 -0.288 1.033
C -0.977 -1.143 1.484
N -1.372 1.137 -0.221
O -1.569 1.828 0.760
O -2.065 1.100 -1.224
H 1.971 1.241 1.326
H 2.264 2.493 0.094
H 0.737 2.487 1.012
H -0.194 -0.193 -2.304
H -1.116 -1.327 -1.269
H -0.982 -2.072 0.919
H -1.939 -0.637 1.419
H -0.754 -1.351 2.524

Vibrational wavenumbers, cm⁻¹: 36, 41, 88, 97, 130, 142, 176, 185, 226, 241, 278, 310, 348, 393, 472, 492, 558, 624, 697, 736, 820, 836, 921, 933, 980, 1072, 1086, 1174, 1189, 1192, 1213, 1228, 1302, 1314, 1361, 1381, 1408, 1462, 1483, 1493, 1502, 1505, 1520, 1525, 1614, 1620, 3052, 3073, 3138, 3144, 3163, 3179, 3184, 3223
Zero-point energy: 92.3 kcal/mol
Entropy at 298.15 K (vibrations below 60 cm^-1 counted as 60): 466.3 J/(mol K)
Rotational constants (GHz): 1.373, 0.749, 0.708

### COC(C[N+](=O)[O-])OC, C4H9NO4

18
COC(C[N+](=O)[O-])OC C4H9NO4
C -0.229 2.258 -0.967
O 0.326 0.952 -1.043
C 0.399 0.331 0.203
C 1.201 -0.939 -0.053
N 1.317 -1.700 1.220
O 2.038 -1.220 2.080
O 0.673 -2.732 1.327
O -0.847 0.094 0.783
C -1.726 -0.728 0.020
H -0.175 2.677 -1.966
H -1.266 2.224 -0.634
H 0.346 2.879 -0.277
H 0.919 0.961 0.928
H 2.207 -0.681 -0.365
H 0.716 -1.582 -0.779
H -1.761 -0.405 -1.020
H -1.430 -1.776 0.076
H -2.707 -0.613 0.468

Vibrational wavenumbers, cm⁻¹: 53, 79, 104, 129, 142, 166, 221, 287, 300, 365, 473, 520, 639, 680, 752, 864, 949, 1003, 1024, 1108, 1136, 1169, 1188, 1191, 1220, 1233, 1252, 1322, 1395, 1416, 1430, 1472, 1478, 1486, 1499, 1510, 1520, 1529, 1617, 3027, 3038, 3056, 3101, 3112, 3125, 3157, 3159, 3200
Zero-point energy: 91.3 kcal/mol
Entropy at 298.15 K (vibrations below 60 cm^-1 counted as 60): 414.0 J/(mol K)
Rotational constants (GHz): 2.918, 1.081, 0.912

### COC(C[SiH3])(CCO)OC, C6H16O3Si

26
COC(C[SiH3])(CCO)OC C6H16O3Si
C 0.051 1.023 2.267
O 0.616 0.136 1.314
C -0.133 -0.081 0.135
C 0.690 -1.093 -0.668
Si 2.504 -1.238 -0.186
C -1.543 -0.578 0.443
C -2.384 -0.881 -0.789
O -2.791 0.283 -1.481
O -0.320 1.143 -0.561
C 0.864 1.817 -0.959
H -0.738 0.539 2.843
H 0.858 1.303 2.937
H -0.349 1.915 1.785
H 0.592 -0.885 -1.734
H 0.267 -2.089 -0.518
H 3.211 0.055 -0.188
H 2.662 -1.891 1.124
H 3.141 -2.102 -1.206
H -1.441 -1.482 1.047
H -2.069 0.171 1.035
H -3.296 -1.389 -0.480
H -1.843 -1.560 -1.458
H -2.026 0.868 -1.499
H 1.400 1.266 -1.733
H 1.528 1.977 -0.110
H 0.546 2.775 -1.361

Vibrational wavenumbers, cm⁻¹: 50, 89, 118, 128, 155, 164, 182, 192, 213, 238, 252, 315, 365, 388, 402, 498, 518, 533, 537, 580, 657, 750, 775, 815, 871, 922, 954, 967, 979, 998, 1024, 1080, 1098, 1117, 1140, 1180, 1185, 1186, 1202, 1220, 1229, 1254, 1284, 1319, 1384, 1396, 1450, 1463, 1471, 1473, 1484, 1505, 1508, 1516, 1525, 1527, 2230, 2264, 2273, 3008, 3034, 3035, 3045, 3051, 3092, 3097, 3106, 3108, 3111, 3145, 3148, 3775
Zero-point energy: 137.7 kcal/mol
Entropy at 298.15 K (vibrations below 60 cm^-1 counted as 60): 464.0 J/(mol K)
Rotational constants (GHz): 1.422, 0.779, 0.713

### COC(C[SiH3])(OC)C(C)(C)C, C8H20O2Si

31
COC(C[SiH3])(OC)C(C)(C)C C8H20O2Si
C 0.750 -1.510 1.995
O 0.946 -1.040 0.675
C -0.040 -0.175 0.167
C -1.451 -0.773 0.274
Si -2.473 -0.154 1.726
O -0.138 1.002 0.968
C 1.043 1.703 1.316
C 0.381 0.108 -1.306
C 0.122 -1.142 -2.153
C 1.874 0.434 -1.439
C -0.427 1.281 -1.859
H 0.592 -0.689 2.694
H -0.096 -2.196 2.061
H 1.658 -2.044 2.261
H -2.033 -0.505 -0.609
H -1.390 -1.862 0.267
H -3.681 -1.011 1.787
H -1.794 -0.261 3.030
H -2.924 1.232 1.512
H 1.896 1.031 1.392
H 0.855 2.161 2.284
H 1.265 2.488 0.593
H -0.937 -1.382 -2.225
H 0.645 -2.003 -1.739
H 0.492 -0.973 -3.165
H 2.110 0.539 -2.498
H 2.489 -0.364 -1.028
H 2.145 1.366 -0.953
H -1.501 1.099 -1.820
H -0.224 2.197 -1.306
H -0.157 1.444 -2.902

Vibrational wavenumbers, cm⁻¹: 53, 95, 124, 138, 158, 193, 201, 215, 224, 241, 248, 253, 280, 313, 324, 335, 357, 375, 415, 431, 486, 535, 554, 566, 663, 732, 761, 817, 844, 951, 954, 954, 964, 966, 971, 983, 1022, 1037, 1057, 1095, 1123, 1163, 1180, 1184, 1206, 1227, 1232, 1245, 1264, 1279, 1314, 1399, 1403, 1431, 1449, 1469, 1480, 1489, 1492, 1496, 1504, 1508, 1511, 1513, 1521, 1529, 1534, 2218, 2261, 2268, 3027, 3031, 3038, 3040, 3049, 3063, 3098, 3106, 3107, 3111, 3113, 3122, 3124, 3128, 3130, 3141, 3156
Zero-point energy: 169.2 kcal/mol
Entropy at 298.15 K (vibrations below 60 cm^-1 counted as 60): 487.9 J/(mol K)
Rotational constants (GHz): 1.203, 0.754, 0.697

### COC(C[SiH3])(OC)[N+](=O)[O-], C4H11NO4Si

21
COC(C[SiH3])(OC)[N+](=O)[O-] C4H11NO4Si
C -1.856 1.693 -0.445
O -0.749 1.265 0.352
C -0.349 -0.026 0.170
C 0.806 -0.310 1.096
Si 2.294 0.801 0.780
O -0.150 -0.268 -1.160
C 0.476 -1.496 -1.518
N -1.582 -0.937 0.641
O -2.162 -1.607 -0.196
O -1.875 -0.867 1.821
H -2.743 1.099 -0.221
H -2.030 2.724 -0.163
H -1.622 1.623 -1.504
H 1.103 -1.356 1.016
H 0.455 -0.154 2.115
H 2.715 0.701 -0.630
H 1.997 2.202 1.112
H 3.390 0.315 1.641
H 0.349 -1.586 -2.592
H 1.539 -1.471 -1.280
H -0.005 -2.343 -1.033

Vibrational wavenumbers, cm⁻¹: 36, 66, 78, 114, 131, 163, 176, 190, 221, 252, 318, 330, 368, 401, 517, 534, 555, 594, 661, 770, 776, 839, 844, 908, 944, 965, 970, 1021, 1100, 1132, 1183, 1189, 1207, 1226, 1245, 1307, 1322, 1380, 1458, 1482, 1491, 1506, 1508, 1515, 1516, 1609, 2256, 2260, 2287, 3045, 3048, 3074, 3126, 3130, 3136, 3167, 3176
Zero-point energy: 99.8 kcal/mol
Entropy at 298.15 K (vibrations below 60 cm^-1 counted as 60): 459.8 J/(mol K)
Rotational constants (GHz): 1.523, 0.871, 0.815

### COC(C[SiH3])(OC)[Si](C)(C)C, C7H20O2Si2

31
COC(C[SiH3])(OC)[Si](C)(C)C C7H20O2Si2
C -2.163 1.381 -1.047
O -1.262 1.041 -0.004
C -0.277 0.069 -0.316
C -0.878 -1.240 -0.847
Si -0.901 -1.435 -2.721
O 0.554 0.515 -1.384
C 1.273 1.711 -1.144
Si 0.608 -0.220 1.368
C -0.564 -1.215 2.428
C 2.176 -1.180 1.040
C 0.971 1.390 2.244
H -2.753 2.215 -0.678
H -1.630 1.679 -1.949
H -2.832 0.552 -1.288
H -1.873 -1.383 -0.422
H -0.279 -2.085 -0.490
H -1.738 -2.623 -3.012
H 0.449 -1.701 -3.248
H -1.494 -0.290 -3.433
H 2.111 1.540 -0.464
H 0.628 2.485 -0.730
H 1.662 2.035 -2.106
H -1.506 -0.681 2.556
H -0.785 -2.191 1.994
H -0.134 -1.379 3.417
H 2.690 -1.405 1.976
H 2.863 -0.618 0.407
H 1.969 -2.128 0.541
H 0.092 2.034 2.220
H 1.805 1.934 1.803
H 1.218 1.194 3.289

Vibrational wavenumbers, cm⁻¹: 51, 76, 108, 112, 124, 129, 134, 140, 159, 177, 179, 188, 196, 200, 228, 236, 246, 269, 303, 349, 377, 414, 525, 541, 627, 641, 685, 702, 702, 715, 748, 767, 774, 810, 863, 864, 869, 938, 954, 968, 979, 1024, 1074, 1099, 1148, 1177, 1183, 1199, 1220, 1230, 1273, 1286, 1289, 1296, 1442, 1458, 1460, 1463, 1467, 1468, 1470, 1474, 1479, 1503, 1505, 1513, 1521, 2222, 2264, 2268, 3023, 3024, 3025, 3029, 3030, 3033, 3091, 3094, 3098, 3109, 3110, 3113, 3115, 3120, 3129, 3139, 3141
Zero-point energy: 161.5 kcal/mol
Entropy at 298.15 K (vibrations below 60 cm^-1 counted as 60): 547.1 J/(mol K)
Rotational constants (GHz): 1.054, 0.597, 0.559